Bond dissociation enthalpies of CN(C)c1ccc(C(F)(F)F)[nH]1, calculated (gas phase, 298.15 K, from a machine-learned potential, ±0.02 eV)

| bond | radicals formed | bond dissociation enthalpy (eV) |
| --- | --- | --- |
| C-H | CN(C)c1[c]cc(C(F)(F)F)[nH]1 + [H] | 5.207 |
| C-H | CN(C)c1c[c]c(C(F)(F)F)[nH]1 + [H] | 5.207 |
| C-F | CN(C)c1ccc([C](F)F)[nH]1 + [F] | 5.156 |
| C-C | CN(C)c1cc[c][nH]1 + F[C](F)F | 5.110 |
| C-N | C[N]C + FC(F)(F)c1cc[c][nH]1 | 4.436 |
| C-H | [CH2]N(C)c1ccc(C(F)(F)F)[nH]1 + [H] | 4.032 |
| N-H | CN(C)C1=CC=C(C(F)(F)F)[N]1 + [H] | 3.324 |
| C-N | [CH3] + C[N]c1ccc(C(F)(F)F)[nH]1 | 2.731 |